# Conformers (calculated, isolated molecules, atoms numbered as in the SMILES, hydrogens last, ±0.004 eV)

## C=C[C@@]12NC[C@@H]3[C@H](C)CN[C@@]3(Br)[C@H](NN)[C@@]1(/C=N/O)O2

conformer: shape | energy above the lowest (eV)
- 1: C1-C2-C3-N4 3°; C11-C13-N14-N15 176°; C13-N14-N15-H37 -158°; C13-C16-C17-N18 62°; C17-N18-O19-H40 179° | 0.000
- 2: C1-C2-C3-N4 3°; C11-C13-N14-N15 45°; C13-N14-N15-H37 -99°; C13-C16-C17-N18 50°; C17-N18-O19-H40 179°; hydrogen bond N14-H···N18 2.11 Å | 0.027
- 3: C1-C2-C3-N4 156°; C11-C13-N14-N15 179°; C13-N14-N15-H37 44°; C13-C16-C17-N18 63°; C17-N18-O19-H40 179° | 0.068
- 4: C1-C2-C3-N4 3°; C11-C13-N14-N15 73°; C13-N14-N15-H37 -154°; C13-C16-C17-N18 71°; C17-N18-O19-H40 178° | 0.246

## C=C[C@@]12NC[C@@H]3[C@H](C)CN[C@]3(Br)[C@@H](NN)[C@]1(/C=N\O)O2

- 1: C1-C2-C3-N4 -10°; C11-C13-N14-N15 -164°; C13-N14-N15-H37 -42°; C13-C16-C17-N18 -91°; C17-N18-O19-H40 177°; hydrogen bond N15-H···O19 2.22 Å | 0.000
- 2: C1-C2-C3-N4 137°; C11-C13-N14-N15 94°; C13-N14-N15-H37 -71°; C13-C16-C17-N18 -100°; C17-N18-O19-H40 179°; hydrogen bond N15-H···O19 2.14 Å | 0.242
- 3: C1-C2-C3-N4 -79°; C11-C13-N14-N15 -98°; C13-N14-N15-H37 80°; C13-C16-C17-N18 -98°; C17-N18-O19-H40 -20°; hydrogen bond O19-H···O20 1.82 Å | 0.364